Computed isomers (isolated molecules, 298.15 K, ±0.2 kcal/mol)

C9H15NO4S

isomer: enthalpy above the lowest of these (kcal/mol)
- CC(=O)N[C@@H]1C[C@@H](S(C)(=O)=O)CCC1=O: 0.0
- CC(=O)N[C@@H]1C[C@H](S(C)(=O)=O)CCC1=O: 0.9

C8H13ClO

- OCC/C(=C\CCl)C1CC1: 0.0
- OCC/C(=C/CCl)C1CC1: 1.1

C6H13ClN2O3S

- O=S(=O)(CCl)[C@@H]1NCN[C@@H]1CCO: 3.2
- O=S(=O)(CCl)[C@@H]1NCN[C@H]1CCO: 0.0

C6H11NO3

- COC/C(O)=C/NC(C)=O: 0.0
- COC/C(O)=C\NC(C)=O: 4.3

C15H22OSi

- C=C[C@@H](O/C=C/c1ccc(C)cc1)[Si](C)(C)C: 1.1
- C=C[C@@H](O/C=C\c1ccc(C)cc1)[Si](C)(C)C: 0.0

C13H14O2

- C=C[C@@H]1C(=O)OC[C@@H]1c1ccc(C)cc1: 1.1
- C=C[C@@H]1C(=O)OC[C@H]1c1ccc(C)cc1: 0.0